Reaction thermochemistry, computed (gas phase, 298.15 K, ±0.03 eV)

reaction	type	reaction enthalpy (eV)	Gibbs energy of reaction (eV)
CC(C)(C)C1CCCCC1 (tert-butylcyclohexane) + C (methane) = CC(C)C (isobutane) + CC1CCCCC1 (methylcyclohexane)	exchange of groups with methane	0.071	-0.017
CC(C)(C)C1CCCCC1 (tert-butylcyclohexane) + C (methane) = CC (ethane) + CC(C)C1CCCCC1 (isopropylcyclohexane)	exchange of groups with methane	0.169	0.105
CC(C)(C)C1CCCCC1 (tert-butylcyclohexane) + ClCl (chlorine) = CC(C)(C)C1(Cl)CCCCC1 + Cl (hydrogen chloride)	chlorination of a saturated carbon	-1.394	-1.342
CC(C)(C)C1CCCCC1 (tert-butylcyclohexane) + ClCl (chlorine) = CC(C)(C)C1CCC(Cl)CC1 + Cl (hydrogen chloride)	chlorination of a saturated carbon	-1.418	-1.397
Oc1cccc(OCF)c1 + ClCl (chlorine) = Oc1cccc(OC(F)Cl)c1 + Cl (hydrogen chloride)	chlorination of a saturated carbon	-1.253	-1.227
Oc1cccc(OCF)c1 + O[N+](=O)[O-] (nitric acid) = O=[N+]([O-])c1ccc(OCF)cc1O + O (water)	nitration of the aromatic ring with nitric acid	-1.496	-1.402
Oc1cccc(OCF)c1 + ClCl (chlorine) = Oc1cccc(OCF)c1Cl + Cl (hydrogen chloride)	chlorination of the aromatic ring	-1.245	-1.211
Oc1cccc(OCF)c1 + ClCl (chlorine) = Oc1ccc(Cl)c(OCF)c1 + Cl (hydrogen chloride)	chlorination of the aromatic ring	-1.159	-1.137
Oc1cccc(OCF)c1 + O[N+](=O)[O-] (nitric acid) = O=[N+]([O-])c1c(O)cccc1OCF + O (water)	nitration of the aromatic ring with nitric acid	-1.156	-1.074
C#CC=COC(C=C)CC(=O)O + [H][H] (hydrogen) = C=CC=COC(C=C)CC(=O)O	hydrogenation of the C#C bond to C=C	-1.777	-1.390
C#CC=COC(C=C)CC(=O)O + ClCl (chlorine) = C#CC=COC(C=C)C(Cl)C(=O)O + Cl (hydrogen chloride)	chlorination of a saturated carbon	-1.050	-0.997
C#CC=COC(C=C)CC(=O)O + C (methane) = C#CC=COCC=C + CCC(=O)O (propionic acid)	exchange of groups with methane	0.208	0.109
C#CC=COC(C=C)CC(=O)O + Cl (hydrogen chloride) = C#CCC(Cl)OC(C=C)CC(=O)O	addition of hydrogen chloride to the C=C bond	-0.559	-0.081
C#CC=COC(C=C)CC(=O)O + Br (hydrogen bromide) = C#CC=COC(CC(=O)O)C(C)Br	addition of hydrogen bromide to the C=C bond	-0.884	-0.391
C#CC=COC(C=C)CC(=O)O + C=CC=C (1,3-butadiene) = C#CC1CC=CCC1OC(C=C)CC(=O)O	Diels-Alder reaction with 1,3-butadiene	-1.607	-0.920
C#CC=COC(C=C)CC(=O)O + ClCl (chlorine) = C#CC=COC(Cl)(C=C)CC(=O)O + Cl (hydrogen chloride)	chlorination of a saturated carbon	-1.181	-1.096
C#CC=COC(C=C)CC(=O)O + BrBr (bromine) = C#CC=COC(CC(=O)O)C(Br)CBr	addition of bromine to the C=C bond	-1.267	-0.743
CN(C)CNC(=O)c1cccc(S)c1 + O[N+](=O)[O-] (nitric acid) = CN(C)CNC(=O)c1cc(S)ccc1[N+](=O)[O-] + O (water)	nitration of the aromatic ring with nitric acid	-1.050	-0.991
CN(C)CNC(=O)c1cccc(S)c1 + O[N+](=O)[O-] (nitric acid) = CN(C)CNC(=O)c1cccc(S)c1[N+](=O)[O-] + O (water)	nitration of the aromatic ring with nitric acid	-1.007	-0.927
CN(C)CNC(=O)c1cccc(S)c1 + ClCl (chlorine) = CN(CCl)CNC(=O)c1cccc(S)c1 + Cl (hydrogen chloride)	chlorination of a saturated carbon	-1.542	-1.514
CN(C)CNC(=O)c1cccc(S)c1 + O (water) = CN(C)CN + O=C(O)c1cccc(S)c1	hydrolysis of the C(=O)-N bond	0.237	0.152
CN(C)CNC(=O)c1cccc(S)c1 + ClCl (chlorine) = CN(C)CNC(=O)c1ccc(Cl)c(S)c1 + Cl (hydrogen chloride)	chlorination of the aromatic ring	-1.230	-1.216
CN(C)CNC(=O)c1cccc(S)c1 + ClCl (chlorine) = CN(C)CNC(=O)c1cc(S)ccc1Cl + Cl (hydrogen chloride)	chlorination of the aromatic ring	-1.155	-1.123
CN(C)CNC(=O)c1cccc(S)c1 + ClCl (chlorine) = CN(C)C(Cl)NC(=O)c1cccc(S)c1 + Cl (hydrogen chloride)	chlorination of a saturated carbon	-1.420	-1.417
CN(C)CNC(=O)c1cccc(S)c1 + C (methane) = CN(C)CNC=O + Cc1cccc(S)c1	exchange of groups with methane	0.386	0.218